Calculated positions (Å) and forces (eV/Å, ±0.009), a distorted molecule. Atoms in the order of the SMILES, hydrogens last

# COC(=O)[C@H]1C=C1CN

Energy above the relaxed shape: 5.511 eV

atom x y z Fx Fy Fz
C1 3.327 0.433 1.018 3.457 2.575 -3.998
O2 2.249 -0.447 0.757 0.200 0.778 0.952
C3 1.050 0.188 0.605 0.564 2.129 0.071
O4 0.990 1.453 0.608 -0.645 -4.330 -0.100
C5 -0.028 -0.894 0.517 2.883 1.273 -1.833
C6 -1.291 -0.449 0.880 -4.973 1.383 15.043
C7 -1.326 -0.552 -0.294 1.633 0.309 -9.070
C8 -1.775 -0.129 -1.677 2.874 -3.755 4.024
N9 -2.993 0.347 -1.598 -4.757 -18.125 -11.164
H10 4.344 -0.068 1.011 -1.685 -0.379 0.427
H11 3.551 1.130 -0.048 -1.022 -1.618 2.955
H12 3.361 1.195 1.833 -1.114 -1.027 -0.392
H13 0.292 -1.912 0.567 0.365 -0.302 0.163
H14 -1.825 -0.274 2.005 1.290 -0.226 -3.593
H15 -1.074 0.527 -1.976 2.297 2.405 -1.379
H16 -1.611 -1.045 -2.134 -0.418 -1.340 -2.198
H17 -3.156 0.987 -1.178 -3.653 18.361 11.560
H18 -3.780 -0.374 -1.234 2.706 1.888 -1.467